A relaxed molecule, calculated positions (Å). Atoms in the order of the SMILES, hydrogens last

CS(=O)(=O)COC(=O)/C=C\OC(F)(F)F

atom x y z
C1 1.658 -0.483 -2.332
S2 0.147 -0.382 -3.234
O3 0.393 0.330 -4.453
O4 -0.457 -1.678 -3.250
C5 -0.907 0.719 -2.282
O6 -1.407 0.125 -1.103
C7 -0.689 0.356 0.028
O8 0.322 1.006 0.050
C9 -1.342 -0.314 1.159
C10 -0.882 -0.301 2.410
O11 0.257 0.361 2.764
C12 0.607 0.260 4.072
F13 -0.339 0.741 4.874
F14 0.821 -1.004 4.427
F15 1.709 0.949 4.243
H16 2.313 -1.095 -2.949
H17 1.480 -0.964 -1.375
H18 2.068 0.513 -2.199
H19 -0.357 1.634 -2.079
H20 -1.751 0.902 -2.943
H21 -2.249 -0.861 0.962
H22 -1.397 -0.818 3.208

Double bonds: S2=O3, S2=O4, C7=O8, C9=C10

Angles: C1–S2–O3 108°, C1–S2–O4 108°, C1–S2–C5 105°, O3–S2–O4 121°, O3–S2–C5 104°, O4–S2–C5 108°, S2–C5–O6 113°, C5–O6–C7 116°, O6–C7–O8 123°, O6–C7–C9 109°, O8–C7–C9 127°, C7–C9–C10 124°, C9–C10–O11 122°, C10–O11–C12 115°, O11–C12–F13 112°, O11–C12–F14 112°, O11–C12–F15 108°, F13–C12–F14 107°, F13–C12–F15 109°, F14–C12–F15 109°